# Conformers (computed, isolated molecules, atoms numbered as in the SMILES, hydrogens last, ±0.004 eV)

## C[C@@H](C/C(O)=N/c1cc[nH]c1)[C@@H]1C[C@](C(N)=O)([N+](=O)[O-])[C@@H](Br)CN1

{"conformer": "1", "shape": "C1-C2-C3-C4 -75°; C2-C3-C4-O5 165°; C3-C4-O5-H31 -180°; C4-N6-C7-C8 52°; C1-C2-C12-C13 -70°; C2 on C12 equatorial; C15 on C14 axial; N18 on C14 equatorial; Br22 on C21 equatorial", "delta_e_ev": 0.000}
{"conformer": "2", "shape": "C1-C2-C3-C4 176°; C2-C3-C4-O5 -98°; C3-C4-O5-H31 174°; C4-N6-C7-C8 126°; C1-C2-C12-C13 58°; C2 on C12 equatorial; C15 on C14 axial; N18 on C14 equatorial; Br22 on C21 equatorial; hydrogen bond N16-H···O20 1.94 Å", "delta_e_ev": 0.062}
{"conformer": "3", "shape": "C1-C2-C3-C4 79°; C2-C3-C4-O5 132°; C3-C4-O5-H31 -172°; C4-N6-C7-C8 50°; C1-C2-C12-C13 -178°; C2 on C12 equatorial; C15 on C14 axial; N18 on C14 equatorial; Br22 on C21 equatorial", "delta_e_ev": 0.069}
{"conformer": "4", "shape": "C1-C2-C3-C4 -75°; C2-C3-C4-O5 168°; C3-C4-O5-H31 -179°; C4-N6-C7-C8 -129°; C1-C2-C12-C13 59°; C2 on C12 equatorial; C15 on C14 axial; N18 on C14 equatorial; Br22 on C21 equatorial", "delta_e_ev": 0.080}
{"conformer": "5", "shape": "C1-C2-C3-C4 -165°; C2-C3-C4-O5 -174°; C3-C4-O5-H31 179°; C4-N6-C7-C8 124°; C1-C2-C12-C13 76°; hydrogen bond N16-H···O20 2.21 Å", "delta_e_ev": 0.112}

## C[C@@H](C[C@@H](O)[C@@H]1CC[C@@H]2CCCCCC[C@@H]21)c1ccccc1

{"conformer": "1", "shape": "C1-C2-C3-C4 180°; C2-C3-C4-O5 60°; C3-C4-O5-H30 -80°; C3-C4-C6-C7 174°; C1-C2-C17-C18 115°", "delta_e_ev": 0.000}
{"conformer": "2", "shape": "C1-C2-C3-C4 -172°; C2-C3-C4-O5 63°; C3-C4-O5-H30 69°; C3-C4-C6-C7 176°; C1-C2-C17-C18 125°", "delta_e_ev": 0.000}
{"conformer": "3", "shape": "C1-C2-C3-C4 49°; C2-C3-C4-O5 48°; C3-C4-O5-H30 44°; C3-C4-C6-C7 175°; C1-C2-C17-C18 -13°", "delta_e_ev": 0.148}
{"conformer": "4", "shape": "C1-C2-C3-C4 -160°; C2-C3-C4-O5 -54°; C3-C4-O5-H30 -39°; C3-C4-C6-C7 178°; C1-C2-C17-C18 115°", "delta_e_ev": 0.193}
{"conformer": "5", "shape": "C1-C2-C3-C4 -170°; C2-C3-C4-O5 153°; C3-C4-O5-H30 -58°; C3-C4-C6-C7 -82°; C1-C2-C17-C18 -56°", "delta_e_ev": 0.200}